Enthalpies of isomers (computed, isolated molecules, 298.15 K):

C12H17N3O2 (±3 kJ/mol)

| isomer | enthalpy above the lowest of these (kJ/mol) |
| --- | --- |
| O=C(CC1CCCCC1)n1nnc2c1CCO2 | 264 |
| Nc1cncc(C(=O)O[C@H]2CCCCNC2)c1 | 109 |
| NC[C@H](Cc1ccccc1)C(=O)NCC(N)=O | 0 |
| O=C(Nc1ccccn1)[C@H]1CCC[C@@H](NO)C1 | 183 |
| CC(=O)NCN(C)C(=O)Cc1ccc(N)cc1 | 19 |
| CC(=O)NCC(=O)Nc1cccc(N(C)C)c1 | 53 |
| CC(C)(CC#N)[C@]1(Oc2cnc[nH]2)CCCO1 | 169 |
| CC(=O)N[C@H]1CC[C@]2(/C=N/O)[C@H](C#N)CC[C@H]12 | 211 |

C7H14N2 (±0.8 kJ/mol)

| isomer | enthalpy above the lowest of these (kJ/mol) |
| --- | --- |
| C1CC[C@H]2NCN[C@@H]2C1 | 3 |
| C1CC[C@@H]2NCN[C@@H]2C1 | 0 |

C9H11NO3 (±2 kJ/mol)

| isomer | enthalpy above the lowest of these (kJ/mol) |
| --- | --- |
| COCC(=O)OCc1ccncc1 | 60 |
| C=C(C)CC(=O)OC(=O)CCC#N | 21 |
| O=C(CO)NCOc1ccccc1 | 0 |
| CC(=O)NCC(=O)Cc1ccco1 | 14 |
| N#CCCC(=O)OC(=O)CC1CC1 | 58 |
| COCOC(=O)Cc1ccncc1 | 30 |
| O=C(Cc1ccco1)/N=C/CCO | 100 |
| C=CCCC(=O)OC(=O)CCC#N | 33 |
| COc1ccc(CC(=O)NO)cc1 | 139 |
| NCC(=O)OCOc1ccccc1 | 11 |
| COC/C=N/C(=O)Cc1ccco1 | 160 |
| NCOC(=O)COc1ccccc1 | 15 |

C6H10F4N2O4S (±1.1 kJ/mol)

| isomer | enthalpy above the lowest of these (kJ/mol) |
| --- | --- |
| CN[C@H]1O[C@](F)(S(N)(=O)=O)C[C@@H]1OC(F)(F)F | 11 |
| CN[C@H]1O[C@@](F)(S(N)(=O)=O)C[C@H]1OC(F)(F)F | 10 |
| CN[C@H]1O[C@](F)(S(N)(=O)=O)C[C@H]1OC(F)(F)F | 2 |
| CN[C@H]1O[C@@](F)(S(N)(=O)=O)C[C@@H]1OC(F)(F)F | 0 |